Conformers (computed, isolated molecules, atoms numbered as in the SMILES, hydrogens last, ±0.4 kJ/mol)

Cc1ccc(CC(=O)O[C@H](C)CCC(=O)O)cc1:

{"conformer": "1", "shape": "C4-C5-C6-C7 -100°; C5-C6-C7-O8 -94°; C6-C7-O9-C10 -171°; C7-O9-C10-C11 -141°; O9-C10-C12-C13 -61°", "relative_energy_kj_per_mol": 0.0}
{"conformer": "2", "shape": "C4-C5-C6-C7 71°; C5-C6-C7-O8 -112°; C6-C7-O9-C10 -166°; C7-O9-C10-C11 -99°; O9-C10-C12-C13 -62°", "relative_energy_kj_per_mol": 5.2}
{"conformer": "3", "shape": "C4-C5-C6-C7 -76°; C5-C6-C7-O8 95°; C6-C7-O9-C10 172°; C7-O9-C10-C11 -80°; O9-C10-C12-C13 -62°", "relative_energy_kj_per_mol": 6.9}
{"conformer": "4", "shape": "C4-C5-C6-C7 -85°; C5-C6-C7-O8 -4°; C6-C7-O9-C10 180°; C7-O9-C10-C11 -82°; O9-C10-C12-C13 -62°", "relative_energy_kj_per_mol": 10.0}
{"conformer": "5", "shape": "C4-C5-C6-C7 -96°; C5-C6-C7-O8 -113°; C6-C7-O9-C10 -176°; C7-O9-C10-C11 -87°; O9-C10-C12-C13 64°", "relative_energy_kj_per_mol": 11.5}

C#CC[C@H](S)c1ccccc1:

{"conformer": "1", "shape": "C2-C3-C4-S5 -64°; C3-C4-S5-H16 54°; C3-C4-C6-C7 61°", "relative_energy_kj_per_mol": 0.0}
{"conformer": "2", "shape": "C2-C3-C4-S5 -174°; C3-C4-S5-H16 -173°; C3-C4-C6-C7 -114°", "relative_energy_kj_per_mol": 3.1}
{"conformer": "3", "shape": "C2-C3-C4-S5 65°; C3-C4-S5-H16 -49°; C3-C4-C6-C7 92°", "relative_energy_kj_per_mol": 4.8}
{"conformer": "4", "shape": "C2-C3-C4-S5 -64°; C3-C4-S5-H16 -82°; C3-C4-C6-C7 -134°", "relative_energy_kj_per_mol": 7.8}
{"conformer": "5", "shape": "C2-C3-C4-S5 60°; C3-C4-S5-H16 51°; C3-C4-C6-C7 -102°", "relative_energy_kj_per_mol": 9.4}

O[SiH2]OCOc1ccccc1:

{"conformer": "1", "shape": "H12-O1-Si2-O3 -59°; O1-Si2-O3-C4 83°; Si2-O3-C4-O5 -49°; O3-C4-O5-C6 -76°; C4-O5-C6-C7 -169°", "relative_energy_kj_per_mol": 0.0}
{"conformer": "2", "shape": "H12-O1-Si2-O3 -71°; O1-Si2-O3-C4 -56°; Si2-O3-C4-O5 -47°; O3-C4-O5-C6 -74°; C4-O5-C6-C7 -172°", "relative_energy_kj_per_mol": 5.0}
{"conformer": "3", "shape": "H12-O1-Si2-O3 -80°; O1-Si2-O3-C4 -156°; Si2-O3-C4-O5 -54°; O3-C4-O5-C6 -73°; C4-O5-C6-C7 -173°", "relative_energy_kj_per_mol": 8.2}

NCOCC[C@H]1CS[C@H]2[C@H](NO)[C@@H]12:

{"conformer": "1", "shape": "H14-N1-C2-O3 67°; N1-C2-O3-C4 -72°; C2-O3-C4-C5 -177°; O3-C4-C5-C6 -58°; C4-C5-C6-C7 -178°", "relative_energy_kj_per_mol": 0.0}
{"conformer": "2", "shape": "H14-N1-C2-O3 60°; N1-C2-O3-C4 180°; C2-O3-C4-C5 -180°; O3-C4-C5-C6 -58°; C4-C5-C6-C7 180°", "relative_energy_kj_per_mol": 1.6}
{"conformer": "3", "shape": "H14-N1-C2-O3 67°; N1-C2-O3-C4 -71°; C2-O3-C4-C5 -175°; O3-C4-C5-C6 59°; C4-C5-C6-C7 59°", "relative_energy_kj_per_mol": 3.1}
{"conformer": "4", "shape": "H14-N1-C2-O3 -63°; N1-C2-O3-C4 -172°; C2-O3-C4-C5 -71°; O3-C4-C5-C6 -50°; C4-C5-C6-C7 -176°", "relative_energy_kj_per_mol": 3.1}
{"conformer": "5", "shape": "H14-N1-C2-O3 66°; N1-C2-O3-C4 179°; C2-O3-C4-C5 -171°; O3-C4-C5-C6 -85°; C4-C5-C6-C7 -72°; hydrogen bond O12-H···O3 1.95 Å", "relative_energy_kj_per_mol": 3.6}

O=[N+]([O-])[C@H]1N[C@H]1[C@@H]1CO1:

{"conformer": "1", "shape": "O1-N2-C4-N5 -10°; N5-C6-C7-C8 -113°", "relative_energy_kj_per_mol": 0.0}
{"conformer": "2", "shape": "O1-N2-C4-N5 170°; N5-C6-C7-C8 -6°", "relative_energy_kj_per_mol": 5.7}
{"conformer": "3", "shape": "O1-N2-C4-N5 -166°; N5-C6-C7-C8 125°", "relative_energy_kj_per_mol": 10.0}
{"conformer": "4", "shape": "O1-N2-C4-N5 -157°; N5-C6-C7-C8 127°", "relative_energy_kj_per_mol": 17.6}

CO/C(CC(N)=O)=N/C[S@](C)=O:

{"conformer": "1", "shape": "C1-O2-C3-C4 179°; O2-C3-C4-C5 -52°; C3-C4-C5-N6 -64°; C4-C5-N6-H18 -11°; C3-N8-C9-S10 -96°; hydrogen bond N6-H···O12 1.90 Å", "relative_energy_kj_per_mol": 0.0}
{"conformer": "2", "shape": "C1-O2-C3-C4 178°; O2-C3-C4-C5 -98°; C3-C4-C5-N6 151°; C4-C5-N6-H18 2°; C3-N8-C9-S10 88°", "relative_energy_kj_per_mol": 9.2}
{"conformer": "3", "shape": "C1-O2-C3-C4 177°; O2-C3-C4-C5 137°; C3-C4-C5-N6 123°; C4-C5-N6-H18 -27°; C3-N8-C9-S10 -84°; hydrogen bond N6-H···O12 2.08 Å", "relative_energy_kj_per_mol": 9.6}
{"conformer": "4", "shape": "C1-O2-C3-C4 -178°; O2-C3-C4-C5 96°; C3-C4-C5-N6 -141°; C4-C5-N6-H18 -179°; C3-N8-C9-S10 -92°", "relative_energy_kj_per_mol": 13.5}
{"conformer": "5", "shape": "C1-O2-C3-C4 180°; O2-C3-C4-C5 -95°; C3-C4-C5-N6 -13°; C4-C5-N6-H18 11°; C3-N8-C9-S10 87°", "relative_energy_kj_per_mol": 14.8}